Calculated conformers (gas phase, atoms numbered as in the SMILES, hydrogens last, ±0.4 kJ/mol):

CC(C)(C)[C@@H](F)CBr:

conformer  shape                               energy above the lowest (kJ/mol)
1          C1-C2-C5-F6 56°; C2-C5-C7-Br8 171°  0.00
2          C1-C2-C5-F6 63°; C2-C5-C7-Br8 94°   4.58
3          C1-C2-C5-F6 67°; C2-C5-C7-Br8 -66°  9.74

C=C(C)C(CNC(C)=O)(OC)OC:

conformer  shape                                                                                        energy above the lowest (kJ/mol)
1          C1-C2-C4-C5 72°; C2-C4-C5-N6 53°; C4-C5-N6-C7 104°; C5-N6-C7-C8 -174°; C2-C4-O10-C11 -64°    0.00
2          C1-C2-C4-C5 103°; C2-C4-C5-N6 154°; C4-C5-N6-C7 123°; C5-N6-C7-C8 -178°; C2-C4-O10-C11 172°  2.98
3          C1-C2-C4-C5 92°; C2-C4-C5-N6 -62°; C4-C5-N6-C7 -110°; C5-N6-C7-C8 169°; C2-C4-O10-C11 -176°  6.67
4          C1-C2-C4-C5 121°; C2-C4-C5-N6 80°; C4-C5-N6-C7 -125°; C5-N6-C7-C8 179°; C2-C4-O10-C11 56°    7.15
5          C1-C2-C4-C5 88°; C2-C4-C5-N6 -67°; C4-C5-N6-C7 98°; C5-N6-C7-C8 17°; C2-C4-O10-C11 -66°      12.12

NCc1cccc(NCS)c1:

conformer  shape                                                                                         energy above the lowest (kJ/mol)
1          H12-N1-C2-C3 178°; N1-C2-C3-C4 127°; C6-C7-N8-C9 -160°; C7-N8-C9-S10 66°; N8-C9-S10-H22 -68°  0.00
2          H12-N1-C2-C3 176°; N1-C2-C3-C4 148°; C6-C7-N8-C9 24°; C7-N8-C9-S10 67°; N8-C9-S10-H22 -61°    1.10
3          H12-N1-C2-C3 58°; N1-C2-C3-C4 92°; C6-C7-N8-C9 26°; C7-N8-C9-S10 67°; N8-C9-S10-H22 -63°      1.98
4          H12-N1-C2-C3 177°; N1-C2-C3-C4 -36°; C6-C7-N8-C9 -157°; C7-N8-C9-S10 67°; N8-C9-S10-H22 -61°  2.82
5          H12-N1-C2-C3 58°; N1-C2-C3-C4 88°; C6-C7-N8-C9 20°; C7-N8-C9-S10 63°; N8-C9-S10-H22 76°       6.60

CC(C)C[C@@H](C)C(N)=O:

conformer  shape                                                                     energy above the lowest (kJ/mol)
1          C1-C2-C4-C5 -64°; C2-C4-C5-C6 -180°; C4-C5-C7-N8 124°; C5-C7-N8-H23 175°  0.00
2          C1-C2-C4-C5 180°; C2-C4-C5-C6 59°; C4-C5-C7-N8 105°; C5-C7-N8-H23 -178°   3.48
3          C1-C2-C4-C5 -176°; C2-C4-C5-C6 160°; C4-C5-C7-N8 141°; C5-C7-N8-H23 172°  3.64
4          C1-C2-C4-C5 178°; C2-C4-C5-C6 -177°; C4-C5-C7-N8 -68°; C5-C7-N8-H23 176°  4.12

CC(C)[C@@H]1C=CCC[C@@H]1c1cccs1:

conformer  shape                                  energy above the lowest (kJ/mol)
1          C1-C2-C4-C5 175°; C8-C9-C10-C11 -84°   0.00
2          C1-C2-C4-C5 63°; C8-C9-C10-C11 -19°    3.21
3          C1-C2-C4-C5 -175°; C8-C9-C10-C11 -66°  7.41
4          C1-C2-C4-C5 -23°; C8-C9-C10-C11 149°   7.64
5          C1-C2-C4-C5 -78°; C8-C9-C10-C11 127°   8.34

C#C/C(O)=C/C(=O)C[N+](=O)[O-]:

conformer  shape                                                                                                 energy above the lowest (kJ/mol)
1          C2-C3-O4-H13 180°; C3-C5-C6-O7 0°; C5-C6-C8-N9 5°; C6-C8-N9-O10 -92°; hydrogen bond O4-H···O7 1.67 Å  0.00
2          C2-C3-O4-H13 6°; C3-C5-C6-O7 -175°; C5-C6-C8-N9 64°; C6-C8-N9-O10 17°                                 34.09
3          C2-C3-O4-H13 0°; C3-C5-C6-O7 -180°; C5-C6-C8-N9 180°; C6-C8-N9-O10 -89°                               34.45